**Tautomeric equilibria (computed, gas phase, 298.15 K, ±0.013 eV)**

tautomer A: tautomer B | ΔH (A to B) (eV) | ΔG (A to B) (eV)
C=CCC=C=O: C=CCC#CO | 1.295 | 1.244